# Electron affinities of radicals (computed, gas phase, 298.15 K, ±3 kJ/mol)

{"radical": "CC(=O)Nc1cccc(NC(=O)[CH]O)c1", "anion": "CC(=O)Nc1cccc(NC(=O)[CH-]O)c1", "electron_affinity_kj_per_mol": 146}
{"radical": "CC(=O)Nc1cccc(NC(=O)[CH]N(C)C)c1", "anion": "CC(=O)Nc1cccc(NC(=O)[CH-]N(C)C)c1", "electron_affinity_kj_per_mol": 158}
{"radical": "CC(=O)O[CH]C(=O)Nc1cccc(C)c1", "anion": "CC(=O)O[CH-]C(=O)Nc1cccc(C)c1", "electron_affinity_kj_per_mol": 182}
{"radical": "[CH2]C(=O)Nc1cccc(NC(=O)CN(C)C)c1", "anion": "[CH2-]C(=O)Nc1cccc(NC(=O)CN(C)C)c1", "electron_affinity_kj_per_mol": 195}
{"radical": "CC(=O)O[CH]C(=O)Nc1cccc(C(=O)O)c1", "anion": "CC(=O)O[CH-]C(=O)Nc1cccc(C(=O)O)c1", "electron_affinity_kj_per_mol": 201}
{"radical": "[CH2]C(=O)Nc1cccc(NC(=O)CS)c1", "anion": "[CH2-]C(=O)Nc1cccc(NC(=O)CS)c1", "electron_affinity_kj_per_mol": 203}
{"radical": "[CH2]C(=O)Nc1cccc(NC(=O)CS(C)(=O)=O)c1", "anion": "[CH2-]C(=O)Nc1cccc(NC(=O)CS(C)(=O)=O)c1", "electron_affinity_kj_per_mol": 208}
{"radical": "[CH2]C(=O)Nc1cccc(NC(=O)CCO)c1", "anion": "[CH2-]C(=O)Nc1cccc(NC(=O)CCO)c1", "electron_affinity_kj_per_mol": 212}
{"radical": "CC(=O)Nc1cccc(NC(=O)[CH]S)c1", "anion": "CC(=O)Nc1cccc(NC(=O)[CH-]S)c1", "electron_affinity_kj_per_mol": 215}
{"radical": "[CH2]C(=O)Nc1cccc(NC(=O)CO)c1", "anion": "[CH2-]C(=O)Nc1cccc(NC(=O)CO)c1", "electron_affinity_kj_per_mol": 215}
{"radical": "CC(=O)Nc1cccc(NC(=O)[CH]CO)c1", "anion": "CC(=O)Nc1cccc(NC(=O)[CH-]CO)c1", "electron_affinity_kj_per_mol": 220}
{"radical": "[CH2]C(=O)OCC(=O)Nc1cccc(C)c1", "anion": "[CH2-]C(=O)OCC(=O)Nc1cccc(C)c1", "electron_affinity_kj_per_mol": 250}
{"radical": "[CH2]C(=O)OCC(=O)Nc1cccc(C(C)(C)C)c1", "anion": "[CH2-]C(=O)OCC(=O)Nc1cccc(C(C)(C)C)c1", "electron_affinity_kj_per_mol": 253}
{"radical": "[CH2]C(=O)OCC(=O)Nc1cccc(C(=O)O)c1", "anion": "[CH2-]C(=O)OCC(=O)Nc1cccc(C(=O)O)c1", "electron_affinity_kj_per_mol": 264}
{"radical": "CC(=O)[N]c1cccc(NC(=O)CN(C)C)c1", "anion": "CC(=O)[N-]c1cccc(NC(=O)CN(C)C)c1", "electron_affinity_kj_per_mol": 270}
{"radical": "CC(=O)OCC(=O)[N]c1cccc(C(C)(C)C)c1", "anion": "CC(=O)OCC(=O)[N-]c1cccc(C(C)(C)C)c1", "electron_affinity_kj_per_mol": 274}
{"radical": "CC(=O)OCC(=O)[N]c1cccc(C)c1", "anion": "CC(=O)OCC(=O)[N-]c1cccc(C)c1", "electron_affinity_kj_per_mol": 274}
{"radical": "CC(=O)[N]c1cccc(NC(=O)CS)c1", "anion": "CC(=O)[N-]c1cccc(NC(=O)CS)c1", "electron_affinity_kj_per_mol": 280}
{"radical": "CC(=O)[N]c1cccc(NC(=O)CS(C)(=O)=O)c1", "anion": "CC(=O)[N-]c1cccc(NC(=O)CS(C)(=O)=O)c1", "electron_affinity_kj_per_mol": 287}
{"radical": "CC(=O)Nc1cccc([N]C(=O)CN(C)C)c1", "anion": "CC(=O)Nc1cccc([N-]C(=O)CN(C)C)c1", "electron_affinity_kj_per_mol": 287}
{"radical": "CC(=O)Nc1cccc(NC(=O)C[S])c1", "anion": "CC(=O)Nc1cccc(NC(=O)C[S-])c1", "electron_affinity_kj_per_mol": 287}
{"radical": "CC(=O)[N]c1cccc(NC(=O)CCO)c1", "anion": "CC(=O)[N-]c1cccc(NC(=O)CCO)c1", "electron_affinity_kj_per_mol": 290}
{"radical": "CC(=O)[N]c1cccc(NC(=O)CO)c1", "anion": "CC(=O)[N-]c1cccc(NC(=O)CO)c1", "electron_affinity_kj_per_mol": 291}
{"radical": "CC(=O)Nc1cccc([N]C(=O)CS)c1", "anion": "CC(=O)Nc1cccc([N-]C(=O)CS)c1", "electron_affinity_kj_per_mol": 306}
{"radical": "CC(=O)Nc1cccc([N]C(=O)CCO)c1", "anion": "CC(=O)Nc1cccc([N-]C(=O)CCO)c1", "electron_affinity_kj_per_mol": 308}
{"radical": "CC(=O)OCC(=O)[N]c1cccc(C(=O)O)c1", "anion": "CC(=O)OCC(=O)[N-]c1cccc(C(=O)O)c1", "electron_affinity_kj_per_mol": 309}
{"radical": "CC(=O)Nc1cccc([N]C(=O)CO)c1", "anion": "CC(=O)Nc1cccc([N-]C(=O)CO)c1", "electron_affinity_kj_per_mol": 316}
{"radical": "CC(=O)Nc1cccc(NC(=O)[CH]S(C)(=O)=O)c1", "anion": "CC(=O)Nc1cccc(NC(=O)[CH-]S(C)(=O)=O)c1", "electron_affinity_kj_per_mol": 329}
{"radical": "CC(=O)Nc1cccc([N]C(=O)CS(C)(=O)=O)c1", "anion": "CC(=O)Nc1cccc([N-]C(=O)CS(C)(=O)=O)c1", "electron_affinity_kj_per_mol": 340}
{"radical": "CC(=O)OCC(=O)Nc1cccc(C([O])=O)c1", "anion": "CC(=O)OCC(=O)Nc1cccc(C(=O)[O-])c1", "electron_affinity_kj_per_mol": 370}